**Enthalpies of homolysis of CCC(N)C(=O)NCCN, computed (isolated molecules, 298.15 K, from a machine-learned potential, ±0.02 eV)**

bond: radicals formed | enthalpy of homolysis (eV)
- C-C: methyl radical, [CH3] + [CH2]C(N)C(=O)NCCN | 3.905
- C-C: ethyl radical, [CH2]C + N[CH]C(=O)NCCN | 3.148
- C-N: CC[CH]C(=O)NCCN + amino radical, [NH2] | 3.598
- C-C: CC[CH]N + NCCN[C]=O | 3.558
- C-N: CCC(N)[C]=O + [NH]CCN | 4.235
- C-N: CCC(N)C([NH])=O + [CH2]CN | 4.291
- C-C: [CH2]NC(=O)C(N)CC + [CH2]N | 3.312
- C-N: [CH2]CNC(=O)C(N)CC + amino radical, [NH2] | 3.784
- C-H: [CH2]CC(N)C(=O)NCCN + hydrogen atom, [H] | 4.383
- C-H: C[CH]C(N)C(=O)NCCN + hydrogen atom, [H] | 4.311
- C-H: CC[C](N)C(=O)NCCN + hydrogen atom, [H] | 3.558
- N-H: CCC([NH])C(=O)NCCN + hydrogen atom, [H] | 4.346
- N-H: CCC(N)C(=O)[N]CCN + hydrogen atom, [H] | 4.713
- C-H: CCC(N)C(=O)N[CH]CN + hydrogen atom, [H] | 3.984
- C-H: CCC(N)C(=O)NC[CH]N + hydrogen atom, [H] | 3.929
- N-H: CCC(N)C(=O)NCC[NH] + hydrogen atom, [H] | 4.321